## Conformers of CC(C)COCOCc1cccs1, computed (gas phase, atoms numbered as in the SMILES, hydrogens last, from a machine-learned potential, ±0.4 kJ/mol)

conformer  shape                                                                                      ΔE (kJ/mol)
1          C1-C2-C4-O5 -64°; C2-C4-O5-C6 178°; C4-O5-C6-O7 65°; O5-C6-O7-C8 62°; C6-O7-C8-C9 -93°     0.0
2          C1-C2-C4-O5 174°; C2-C4-O5-C6 171°; C4-O5-C6-O7 65°; O5-C6-O7-C8 61°; C6-O7-C8-C9 62°      3.1
3          C1-C2-C4-O5 179°; C2-C4-O5-C6 -99°; C4-O5-C6-O7 70°; O5-C6-O7-C8 65°; C6-O7-C8-C9 63°      3.1
4          C1-C2-C4-O5 60°; C2-C4-O5-C6 88°; C4-O5-C6-O7 71°; O5-C6-O7-C8 63°; C6-O7-C8-C9 64°        3.5
5          C1-C2-C4-O5 -175°; C2-C4-O5-C6 176°; C4-O5-C6-O7 -64°; O5-C6-O7-C8 -64°; C6-O7-C8-C9 138°  6.6